# Computed reaction enthalpies from bond strengths (gas phase, 298.15 K, bond dissociation enthalpies in kcal/mol, from a machine-learned potential, ±0.5 kcal/mol)

Oc1c[nH]c(Br)n1 + methane, C -> Cc1c[nH]c(Br)n1 + water, O: ΔH -6.9 kcal/mol
  broken: C-O in Oc1c[nH]c(Br)n1 117.3, C-H in methane, C 104.7
  formed: C-C in Cc1c[nH]c(Br)n1 110.3, O-H in water, O 118.6

CC(C)(C)C=S + chlorine, ClCl -> chloromethane, CCl + CC(C)(Cl)C=S: ΔH -21.3 kcal/mol
  broken: C-C in CC(C)(C)C=S 65.1, Cl-Cl in chlorine, ClCl 57.8
  formed: C-Cl in chloromethane, CCl 83.6, C-Cl in CC(C)(Cl)C=S 60.6

CSCC(=O)CBr + ammonia, N -> methylamine, CN + O=C(CS)CBr: ΔH 10.8 kcal/mol
  broken: C-S in CSCC(=O)CBr 75.5, N-H in ammonia, N 107.2
  formed: C-N in methylamine, CN 84.2, S-H in O=C(CS)CBr 87.7

CSCC=CCC(N)=O + methane, C -> CSCC=CCC(C)=O + ammonia, N: ΔH 11.4 kcal/mol
  broken: C-N in CSCC=CCC(N)=O 98.6, C-H in methane, C 104.7
  formed: C-C in CSCC=CCC(C)=O 84.7, N-H in ammonia, N 107.2